Reaction enthalpies from bond strengths, computed (gas phase, 298.15 K, bond dissociation enthalpies in kJ/mol, ±2 kJ/mol)

CC(C)(C)c1ccccc1C1CC1 + F → CC(C)(C)c1ccccc1F + C1CC1; broken C-C in CC(C)(C)c1ccccc1C1CC1 438, F-H in F 570; formed C-F in CC(C)(C)c1ccccc1F 521, C-H in C1CC1 455; ΔH 1008 - 976 = 32 kJ/mol

CSC1CCCC(NC(C)=O)O1 + Cl → CSC1CC(Cl)CC(NC(C)=O)O1 + [H][H]; broken C-H in CSC1CCCC(NC(C)=O)O1 415, Cl-H in Cl 431; formed C-Cl in CSC1CC(Cl)CC(NC(C)=O)O1 344, H-H in [H][H] 435; ΔH 846 - 779 = 67 kJ/mol

C=C(C)BCS(C)(=O)=O + [H][H] → BCS(C)(=O)=O + C=CC; broken B-C in C=C(C)BCS(C)(=O)=O 477, H-H in [H][H] 435; formed B-H in BCS(C)(=O)=O 439, C-H in C=CC 450; ΔH 912 - 889 = 23 kJ/mol